# Bond strengths, computed (gas phase, 298.15 K, machine-learned potential, ±0.02 eV)

## ClCN=CCCc1ccccc1

{"bond": "C-H", "radicals_formed": "ClCN=CCCc1cc[c]cc1 + [H]", "bond_dissociation_enthalpy_ev": 4.884}
{"bond": "C-H", "radicals_formed": "ClCN=CCCc1c[c]ccc1 + [H]", "bond_dissociation_enthalpy_ev": 4.878}
{"bond": "C-H", "radicals_formed": "ClCN=CCCc1[c]cccc1 + [H]", "bond_dissociation_enthalpy_ev": 4.864}
{"bond": "C-C", "radicals_formed": "[CH2]CC=NCCl + [c]1ccccc1", "bond_dissociation_enthalpy_ev": 4.461}
{"bond": "C-H", "radicals_formed": "ClCN=[C]CCc1ccccc1 + [H]", "bond_dissociation_enthalpy_ev": 4.215}
{"bond": "C-C", "radicals_formed": "[CH]=NCCl + [CH2]Cc1ccccc1", "bond_dissociation_enthalpy_ev": 4.007}
{"bond": "C-H", "radicals_formed": "ClCN=CC[CH]c1ccccc1 + [H]", "bond_dissociation_enthalpy_ev": 3.804}
{"bond": "C-H", "radicals_formed": "Cl[CH]N=CCCc1ccccc1 + [H]", "bond_dissociation_enthalpy_ev": 3.719}
{"bond": "C-H", "radicals_formed": "ClCN=C[CH]Cc1ccccc1 + [H]", "bond_dissociation_enthalpy_ev": 3.710}
{"bond": "C-N", "radicals_formed": "[CH2]Cl + [N]=CCCc1ccccc1", "bond_dissociation_enthalpy_ev": 3.155}
{"bond": "C-Cl", "radicals_formed": "[Cl] + [CH2]N=CCCc1ccccc1", "bond_dissociation_enthalpy_ev": 3.125}
{"bond": "C-C", "radicals_formed": "[CH2]C=NCCl + [CH2]c1ccccc1", "bond_dissociation_enthalpy_ev": 2.774}

## FC(F)(F)CC=NCBr

{"bond": "C-F", "radicals_formed": "[F] + F[C](F)CC=NCBr", "bond_dissociation_enthalpy_ev": 5.526}
{"bond": "C-H", "radicals_formed": "FC(F)(F)C[C]=NCBr + [H]", "bond_dissociation_enthalpy_ev": 4.301}
{"bond": "C-H", "radicals_formed": "FC(F)(F)[CH]C=NCBr + [H]", "bond_dissociation_enthalpy_ev": 4.086}
{"bond": "C-C", "radicals_formed": "[CH2]C(F)(F)F + [CH]=NCBr", "bond_dissociation_enthalpy_ev": 4.033}
{"bond": "C-C", "radicals_formed": "F[C](F)F + [CH2]C=NCBr", "bond_dissociation_enthalpy_ev": 3.797}
{"bond": "C-H", "radicals_formed": "FC(F)(F)CC=N[CH]Br + [H]", "bond_dissociation_enthalpy_ev": 3.746}
{"bond": "C-N", "radicals_formed": "[N]=CCC(F)(F)F + [CH2]Br", "bond_dissociation_enthalpy_ev": 3.238}
{"bond": "C-Br", "radicals_formed": "[CH2]N=CCC(F)(F)F + [Br]", "bond_dissociation_enthalpy_ev": 2.477}

## FC(F)(F)CC=NCC(F)(F)F

{"bond": "C-F", "radicals_formed": "[F] + F[C](F)CC=NCC(F)(F)F", "bond_dissociation_enthalpy_ev": 5.525}
{"bond": "C-F", "radicals_formed": "F[C](F)CN=CCC(F)(F)F + [F]", "bond_dissociation_enthalpy_ev": 5.522}
{"bond": "C-H", "radicals_formed": "FC(F)(F)C[C]=NCC(F)(F)F + [H]", "bond_dissociation_enthalpy_ev": 4.291}
{"bond": "C-H", "radicals_formed": "FC(F)(F)[CH]C=NCC(F)(F)F + [H]", "bond_dissociation_enthalpy_ev": 4.029}
{"bond": "C-C", "radicals_formed": "[CH2]C(F)(F)F + [CH]=NCC(F)(F)F", "bond_dissociation_enthalpy_ev": 4.016}
{"bond": "C-H", "radicals_formed": "FC(F)(F)[CH]N=CCC(F)(F)F + [H]", "bond_dissociation_enthalpy_ev": 3.937}
{"bond": "C-C", "radicals_formed": "F[C](F)F + [CH2]C=NCC(F)(F)F", "bond_dissociation_enthalpy_ev": 3.835}
{"bond": "C-C", "radicals_formed": "[CH2]N=CCC(F)(F)F + F[C](F)F", "bond_dissociation_enthalpy_ev": 3.764}
{"bond": "C-N", "radicals_formed": "[N]=CCC(F)(F)F + [CH2]C(F)(F)F", "bond_dissociation_enthalpy_ev": 3.345}

## FC(F)(F)CN=CCBr

{"bond": "C-F", "radicals_formed": "[F] + F[C](F)CN=CCBr", "bond_dissociation_enthalpy_ev": 5.534}
{"bond": "C-H", "radicals_formed": "FC(F)(F)CN=[C]CBr + [H]", "bond_dissociation_enthalpy_ev": 4.333}
{"bond": "C-H", "radicals_formed": "FC(F)(F)[CH]N=CCBr + [H]", "bond_dissociation_enthalpy_ev": 3.907}
{"bond": "C-C", "radicals_formed": "[CH]=NCC(F)(F)F + [CH2]Br", "bond_dissociation_enthalpy_ev": 3.904}
{"bond": "C-H", "radicals_formed": "FC(F)(F)CN=C[CH]Br + [H]", "bond_dissociation_enthalpy_ev": 3.852}
{"bond": "C-C", "radicals_formed": "F[C](F)F + [CH2]N=CCBr", "bond_dissociation_enthalpy_ev": 3.731}
{"bond": "C-N", "radicals_formed": "[CH2]C(F)(F)F + [N]=CCBr", "bond_dissociation_enthalpy_ev": 3.357}
{"bond": "C-Br", "radicals_formed": "[CH2]C=NCC(F)(F)F + [Br]", "bond_dissociation_enthalpy_ev": 2.542}